Calculated conformers (isolated molecules, atoms numbered as in the SMILES, hydrogens last, ±0.4 kJ/mol):

Cc1c(S)n[nH]c1[P@](C)[C@H](C)[Si](C)(C)COC(F)(F)F

conformer	shape	ΔE (kJ/mol)
1	C2-C3-S4-H24 174°; N6-C7-P8-C9 -151°; C7-P8-C10-C11 57°; P8-C10-Si12-C13 -155°; C10-Si12-C15-O16 82°; hydrogen bond N6-H···O16 2.18 Å	0.0
2	C2-C3-S4-H24 179°; N6-C7-P8-C9 43°; C7-P8-C10-C11 50°; P8-C10-Si12-C13 66°; C10-Si12-C15-O16 52°	1.7
3	C2-C3-S4-H24 -174°; N6-C7-P8-C9 -124°; C7-P8-C10-C11 -70°; P8-C10-Si12-C13 40°; C10-Si12-C15-O16 -44°	3.4
4	C2-C3-S4-H24 171°; N6-C7-P8-C9 -131°; C7-P8-C10-C11 -49°; P8-C10-Si12-C13 -45°; C10-Si12-C15-O16 -175°	5.5
5	C2-C3-S4-H24 -173°; N6-C7-P8-C9 -140°; C7-P8-C10-C11 42°; P8-C10-Si12-C13 -179°; C10-Si12-C15-O16 -83°	9.4

Cc1c(S)n[nH]c1[P@](C)[C@@H](C)[Si](C)(C)COC(F)(F)F

conformer	shape	ΔE (kJ/mol)
1	C2-C3-S4-H24 -31°; N6-C7-P8-C9 50°; C7-P8-C10-C11 179°; P8-C10-Si12-C13 -160°; C10-Si12-C15-O16 47°	0.0
2	C2-C3-S4-H24 -174°; N6-C7-P8-C9 -126°; C7-P8-C10-C11 168°; P8-C10-Si12-C13 64°; C10-Si12-C15-O16 -55°	1.9
3	C2-C3-S4-H24 -175°; N6-C7-P8-C9 -129°; C7-P8-C10-C11 168°; P8-C10-Si12-C13 -165°; C10-Si12-C15-O16 -60°	3.4
4	C2-C3-S4-H24 174°; N6-C7-P8-C9 23°; C7-P8-C10-C11 -82°; P8-C10-Si12-C13 166°; C10-Si12-C15-O16 -82°; hydrogen bond N6-H···O16 2.09 Å	4.0
5	C2-C3-S4-H24 173°; N6-C7-P8-C9 -134°; C7-P8-C10-C11 173°; P8-C10-Si12-C13 74°; C10-Si12-C15-O16 -174°	4.2

Cc1c([N+](=O)[O-])cc(C=O)c2cncc(C=O)c12

conformer	shape	ΔE (kJ/mol)
1	C2-C3-N4-O5 -140°; C7-C8-C9-O10 -179°; C14-C15-C16-O17 -36°	0.0
2	C2-C3-N4-O5 -45°; C7-C8-C9-O10 -3°; C14-C15-C16-O17 36°	7.0